Enthalpies of isomers (calculated, isolated molecules, 298.15 K):

C9H16N2S (±0.9 kJ/mol)

isomer,relative enthalpy (kJ/mol)
C1CS[C@H](C[C@]23C[C@H]2NCN3)C1,0.0
C1CS[C@H](C[C@@]23C[C@@H]2NCN3)C1,0.6

C8H11F3O2 (±2 kJ/mol)

isomer,relative enthalpy (kJ/mol)
COC(=O)[C@H]1CCC[C@@H]1C(F)(F)F,0.0
CC(C)CC(=O)/C=C/OC(F)(F)F,100.8
CC(C)/C=C/C(=O)COC(F)(F)F,110.8
O/C(=C\OC(F)(F)F)CC1CCC1,176.4
C=C[C@H](O/C=C\CC)OC(F)(F)F,195.0
COC/C=C(\OC(F)(F)F)C1CC1,250.9